## Conformers, computed (gas phase, atoms numbered as in the SMILES, hydrogens last, ±0.4 kJ/mol)

### CC(=O)N[C@H]1CC[C@H]2CCN[C@H]2C1

| conformer | shape | energy above the lowest (kJ/mol) |
| --- | --- | --- |
| 1 | C1-C2-N4-C5 174°; C2-N4-C5-C6 142° | 0.00 |
| 2 | C1-C2-N4-C5 177°; C2-N4-C5-C6 160°; N4 on C5 equatorial; C9 on C8 axial; N11 on C12 equatorial | 0.61 |
| 3 | C1-C2-N4-C5 -180°; C2-N4-C5-C6 158°; N4 on C5 equatorial; C9 on C8 axial; N11 on C12 equatorial | 0.64 |
| 4 | C1-C2-N4-C5 180°; C2-N4-C5-C6 80°; N4 on C5 equatorial; C9 on C8 axial; N11 on C12 equatorial | 0.70 |
| 5 | C1-C2-N4-C5 178°; C2-N4-C5-C6 -62°; N4 on C5 equatorial; C9 on C8 axial; N11 on C12 equatorial | 6.12 |

### CC(=O)N[C@H]1CC[C@@H]2CCN[C@H]2C1

| conformer | shape | energy above the lowest (kJ/mol) |
| --- | --- | --- |
| 1 | C1-C2-N4-C5 -175°; C2-N4-C5-C6 81°; N4 on C5 equatorial; C9 on C8 equatorial; N11 on C12 equatorial | 0.00 |
| 2 | C1-C2-N4-C5 174°; C2-N4-C5-C6 155°; N4 on C5 equatorial; C9 on C8 equatorial; N11 on C12 equatorial | 0.58 |
| 3 | C1-C2-N4-C5 176°; C2-N4-C5-C6 155°; N4 on C5 equatorial; C9 on C8 equatorial; N11 on C12 equatorial | 2.97 |
| 4 | C1-C2-N4-C5 -177°; C2-N4-C5-C6 -65°; N4 on C5 equatorial; C9 on C8 equatorial; N11 on C12 equatorial | 7.23 |
| 5 | C1-C2-N4-C5 -12°; C2-N4-C5-C6 150°; N4 on C5 equatorial; C9 on C8 equatorial; N11 on C12 equatorial | 11.78 |

### CN[C@H]1c2sc(OC(F)(F)F)cc2[C@H]1S(=O)(=O)c1cc[nH]c1

| conformer | shape | energy above the lowest (kJ/mol) |
| --- | --- | --- |
| 1 | C1-N2-C3-C4 178°; S5-C6-O7-C8 102°; C6-O7-C8-F9 63°; C13-C14-S15-O16 -179°; C14-S15-C18-C19 83°; hydrogen bond N2-H···O17 2.26 Å | 0.00 |
| 2 | C1-N2-C3-C4 178°; S5-C6-O7-C8 -96°; C6-O7-C8-F9 -61°; C13-C14-S15-O16 49°; C14-S15-C18-C19 -81°; hydrogen bond N2-H···O16 2.27 Å | 0.40 |
| 3 | C1-N2-C3-C4 70°; S5-C6-O7-C8 100°; C6-O7-C8-F9 -179°; C13-C14-S15-O16 -65°; C14-S15-C18-C19 100°; hydrogen bond N2-H···O17 2.11 Å | 4.39 |
| 4 | C1-N2-C3-C4 179°; S5-C6-O7-C8 -165°; C6-O7-C8-F9 175°; C13-C14-S15-O16 -177°; C14-S15-C18-C19 -80°; hydrogen bond N2-H···O17 2.25 Å | 4.58 |
| 5 | C1-N2-C3-C4 71°; S5-C6-O7-C8 -173°; C6-O7-C8-F9 177°; C13-C14-S15-O16 65°; C14-S15-C18-C19 95°; hydrogen bond N2-H···O16 2.11 Å | 9.21 |

### CN[C@H]1c2sc(OC(F)(F)F)cc2[C@@H]1S(=O)(=O)c1cc[nH]c1

| conformer | shape | energy above the lowest (kJ/mol) |
| --- | --- | --- |
| 1 | C1-N2-C3-C4 -172°; S5-C6-O7-C8 -93°; C6-O7-C8-F9 -178°; C13-C14-S15-O16 -168°; C14-S15-C18-C19 -94° | 0.00 |
| 2 | C1-N2-C3-C4 -33°; S5-C6-O7-C8 -98°; C6-O7-C8-F9 59°; C13-C14-S15-O16 62°; C14-S15-C18-C19 -94° | 5.92 |
| 3 | C1-N2-C3-C4 -173°; S5-C6-O7-C8 -180°; C6-O7-C8-F9 60°; C13-C14-S15-O16 179°; C14-S15-C18-C19 -85° | 9.15 |
| 4 | C1-N2-C3-C4 -171°; S5-C6-O7-C8 -159°; C6-O7-C8-F9 175°; C13-C14-S15-O16 73°; C14-S15-C18-C19 -77° | 11.05 |
| 5 | C1-N2-C3-C4 74°; S5-C6-O7-C8 167°; C6-O7-C8-F9 -57°; C13-C14-S15-O16 -169°; C14-S15-C18-C19 -93° | 11.82 |

### NCCC(=O)C[C@H](O)c1ccc(Cl)cc1

| conformer | shape | energy above the lowest (kJ/mol) |
| --- | --- | --- |
| 1 | H16-N1-C2-C3 75°; N1-C2-C3-C4 -66°; C2-C3-C4-O5 -4°; C3-C4-C6-C7 -173°; C4-C6-C7-O8 -62°; hydrogen bond O8-H···O5 2.06 Å | 0.00 |
| 2 | H16-N1-C2-C3 -76°; N1-C2-C3-C4 65°; C2-C3-C4-O5 9°; C3-C4-C6-C7 -170°; C4-C6-C7-O8 -61°; hydrogen bond O8-H···O5 2.04 Å | 0.42 |
| 3 | H16-N1-C2-C3 84°; N1-C2-C3-C4 -58°; C2-C3-C4-O5 -54°; C3-C4-C6-C7 -75°; C4-C6-C7-O8 63°; hydrogen bond O8-H···N1 1.93 Å | 1.35 |
| 4 | H16-N1-C2-C3 -80°; N1-C2-C3-C4 64°; C2-C3-C4-O5 79°; C3-C4-C6-C7 153°; C4-C6-C7-O8 59°; hydrogen bond O8-H···O5 1.94 Å | 5.05 |
| 5 | H16-N1-C2-C3 77°; N1-C2-C3-C4 -63°; C2-C3-C4-O5 -76°; C3-C4-C6-C7 -154°; C4-C6-C7-O8 -169° | 9.17 |

### CP(C)c1ccc(-c2ccc([N+](=O)[O-])cc2)cc1

| conformer | shape | energy above the lowest (kJ/mol) |
| --- | --- | --- |
| 1 | C1-P2-C4-C5 -131°; C6-C7-C8-C9 -141°; C10-C11-N12-O13 1° | 0.00 |
| 2 | C1-P2-C4-C5 23°; C6-C7-C8-C9 142°; C10-C11-N12-O13 178° | 0.86 |